Calculated positions (Å) and forces (kJ/mol/Å, ±0.9), distorted molecules. Atoms in the order of the SMILES, hydrogens last

**C[S@](=O)[C@H]1C[C@@H]1C=O**

Energy above the relaxed shape: 322.8 kJ/mol

Positions:
C1 2.056 -1.138 0.994
S2 1.630 0.045 -0.270
O3 2.023 1.483 0.255
C4 -0.018 -0.199 -0.308
C5 -0.959 0.419 0.751
C6 -0.858 0.923 -0.638
C7 -2.067 0.534 -1.413
O8 -2.580 -0.597 -1.335
H9 1.518 -0.967 1.803
H10 3.194 -1.111 1.094
H11 1.978 -2.008 0.724
H12 -0.428 -1.094 -0.838
H13 -0.325 1.060 1.418
H14 -1.643 -0.161 1.111
H15 -0.489 1.725 -0.666
H16 -2.455 1.355 -2.029

Forces:
C1 497.2 743.3 -54.7
S2 425.6 234.3 -6.3
O3 -151.6 -300.2 -67.0
C4 -288.7 -159.8 65.4
C5 633.4 289.2 -72.8
C6 -666.3 -982.3 2.2
C7 -49.3 -128.3 -3.8
O8 97.5 244.9 -37.8
H9 -190.7 99.1 381.6
H10 -145.4 77.0 41.0
H11 -169.3 -888.1 -334.9
H12 90.9 37.7 78.2
H13 -100.5 -70.0 -28.7
H14 -406.4 -284.6 169.1
H15 475.8 1119.2 -111.9
H16 -52.3 -31.4 -19.7

Bond to hydrogen, length, relaxed length, force on H away from its neighbour:
C1–H9 0.986 1.088 434.1
C1–H10 1.143 1.088 -139.4
C1–H11 0.914 1.089 958.4
C4–H12 1.118 1.082 -100.6
C5–H13 1.121 1.080 -113.9
C5–H14 0.966 1.080 521.5
C6–H15 0.883 1.080 1218.6
C7–H16 1.097 1.101 6.1

**COc1ccc(CNC(=O)CF)cc1**

Energy above the relaxed shape: 136.2 kJ/mol

Positions:
C1 3.688 -1.833 -2.245
O2 2.277 -1.862 -2.312
C3 1.601 -1.332 -1.259
C4 2.201 -0.748 -0.151
C5 1.396 -0.232 0.868
C6 0.014 -0.294 0.801
C7 -0.847 0.276 1.896
N8 -1.612 1.436 1.468
C9 -2.879 1.329 1.027
O10 -3.525 0.295 0.991
C11 -3.522 2.615 0.556
F12 -2.654 3.695 0.637
C13 -0.575 -0.892 -0.321
C14 0.294 -1.309 -1.166
H15 4.053 -2.394 -1.382
H16 4.042 -2.301 -3.157
H17 4.061 -0.809 -2.193
H18 3.274 -0.686 -0.063
H19 1.871 0.220 1.730
H20 -0.230 0.566 2.745
H21 -1.574 -0.461 2.236
H22 -1.157 2.326 1.360
H23 -3.830 2.495 -0.480
H24 -4.390 2.821 1.177
H25 -1.654 -0.955 -0.381
H26 -0.238 -1.867 -2.208

Forces:
C1 2.6 2.3 10.0
O2 -72.7 -5.2 -7.2
C3 424.6 88.7 151.4
C4 84.8 10.3 19.2
C5 2.6 2.9 6.4
C6 -38.0 40.8 79.1
C7 7.7 3.8 10.8
N8 -3.2 -0.9 -2.4
C9 3.5 -0.4 0.2
O10 0.9 -1.4 -0.5
C11 0.4 4.4 2.2
F12 -1.4 -2.4 -0.4
C13 -190.9 227.4 445.0
C14 -380.8 -509.5 -962.3
H15 -0.3 1.4 -1.4
H16 -3.5 0.4 0.2
H17 -0.3 0.2 -0.2
H18 4.7 6.1 11.1
H19 -1.1 -0.1 -0.9
H20 -1.9 0.8 2.5
H21 1.0 0.4 -1.3
H22 0.2 0.3 0.2
H23 0.1 -0.3 -0.9
H24 0.4 -0.5 -0.6
H25 14.2 -14.3 -29.1
H26 146.2 144.5 268.8

Bond to hydrogen, length, relaxed length, force on H away from its neighbour:
C1–H15 1.092 1.092 -1.9
C1–H16 1.084 1.084 -1.5
C1–H17 1.091 1.091 0.1
C4–H18 1.078 1.078 5.9
C5–H19 1.083 1.083 -1.2
C7–H20 1.089 1.089 1.1
C7–H21 1.090 1.090 -1.3
N8–H22 1.005 1.005 0.3
C11–H23 1.087 1.087 0.9
C11–H24 1.087 1.087 -0.8
C13–H25 1.083 1.083 -11.7
C14–H26 1.296 1.081 -338.3